A relaxed molecule, calculated positions (Å). Atoms in no particular order

atom x y z
O1 1.574 -0.004 2.694
N2 -2.388 0.657 -3.741
H3 -0.293 -1.307 0.531
C4 -0.596 1.317 -2.191
H5 2.718 -0.750 0.087
H6 -2.715 0.104 0.807
O7 -1.674 1.031 -4.658
H8 -0.029 1.651 -3.045
H9 0.871 1.860 -0.717
C10 1.200 -2.494 1.435
H11 -3.615 -0.081 -1.511
N12 0.475 2.254 1.795
C13 -0.099 1.421 -0.901
C14 -0.278 1.034 1.583
H15 1.116 2.103 2.566
N16 0.381 -1.315 1.276
H17 0.557 -3.368 1.478
C18 -0.854 0.975 0.187
O19 2.066 -2.707 0.358
H20 -1.109 0.905 2.292
H21 3.757 -2.052 -0.525
C22 0.669 -0.141 1.891
C23 3.108 -1.749 0.290
C24 -2.121 0.436 -0.034
H25 1.747 -2.375 2.372
H26 -0.141 3.021 2.027
C27 -2.635 0.328 -1.320
O28 -3.512 0.195 -3.875
C29 -1.857 0.769 -2.377
H30 3.672 -1.721 1.224

Bonds of each atom but hydrogen, with their lengths:
O1: C22 1.218
N2: O7 1.221, O28 1.223, C29 1.468
C4: H8 1.078, C13 1.386, C29 1.387
O7: N2 1.221
C10: N16 1.444, H17 1.086, O19 1.398, H25 1.091
N12: C14 1.449, H15 1.014, H26 1.011
C13: C4 1.386, H9 1.080, C18 1.397
C14: N12 1.449, C18 1.511, H20 1.100, C22 1.540
N16: H3 1.005, C10 1.444, C22 1.356
C18: C13 1.397, C14 1.511, C24 1.395
O19: C10 1.398, C23 1.417
C22: O1 1.218, C14 1.540, N16 1.356
C23: H5 1.091, O19 1.417, H21 1.085, H30 1.091
C24: H6 1.082, C18 1.395, C27 1.389
C27: H11 1.079, C24 1.389, C29 1.385
O28: N2 1.223
C29: N2 1.468, C4 1.387, C27 1.385

Double bonds: O1=C22, N2=O7
Aromatic bonds: C4:C13, C4:C29, C13:C18, C18:C24, C24:C27, C27:C29

SMILES: COCNC(=O)[C@@H](N)c1ccc([N+](=O)[O-])cc1

Atoms in the order of the SMILES: C23, O19, C10, N16, C22, O1, C14, N12, C18, C13, C4, C29, N2, O7, O28, C27, C24